Geometry of CS[C@@H]1C[C@H]1/C=C/C(C)C, C9H16S (calculated, isolated molecules, Å, at the energy minimum)

26
CS[C@@H]1C[C@H]1/C=C/C(C)C
H 1.23 1.21 1.75
C -0.98 1.09 1.91
H 1.90 -3.41 -1.47
H -1.13 -0.05 -1.03
H 2.63 -2.34 -0.29
C -3.68 1.31 1.94
H 2.41 -1.78 -3.33
H 1.77 0.15 -0.10
C -0.28 0.33 -0.46
S -2.23 2.02 2.73
C 2.21 -0.95 -2.64
C 1.70 -2.58 -0.80
C 0.33 1.78 1.61
H -3.76 0.25 2.15
H -4.56 1.82 2.34
H 1.84 -0.10 -3.22
H 0.25 -1.64 -2.07
H -3.64 1.47 0.86
H 0.98 -2.90 -0.06
C 0.91 -0.23 -0.65
H 0.40 2.83 1.88
H 3.15 -0.66 -2.18
C 1.19 -1.37 -1.58
C -0.59 1.43 0.48
H -0.91 0.05 2.17
H -1.15 2.26 0.06

Rotational constants (GHz): 2.829, 0.394, 0.383